Heats of reaction, calculated (isolated molecules, 298.15 K, machine-learned potential, ±0.03 eV):

reaction: type, heat of reaction (eV), ΔG (eV)
- C=CC1CC1CN + C=CC=C -> NCC1CC1C1CC=CCC1: Diels-Alder reaction with 1,3-butadiene, -1.723, -1.097
- C=CC1CC1CN + C -> C=C + CC1CC1CN: exchange of groups with methane, 0.253, 0.205
- C=CC1CC1CN + [H][H] -> C=CCC(C)CN: opening of the three-membered ring with hydrogen, -1.518, -1.191
- C=CC1CC1CN + ClCl -> C=CC1CC1C(N)Cl + Cl: chlorination of a saturated carbon, -1.530, -1.504
- COC(=O)C1CCC1 + ClCl -> O=C(OCCl)C1CCC1 + Cl: chlorination of a saturated carbon, -1.241, -1.219
- COC(=O)C1CCC1 + [H][H] -> CCCCC(=O)OC: opening of the four-membered ring with hydrogen, -1.503, -1.195
- COC(=O)C1CCC1 + O -> CO + O=C(O)C1CCC1: hydrolysis of the C(=O)-O bond, 0.213, 0.155
- COC(=O)C1CCC1 + [H][H] -> CCC(C)C(=O)OC: opening of the four-membered ring with hydrogen, -1.547, -1.229
- O=C(F)Cc1ccco1 + O[N+](=O)[O-] -> O=C(F)Cc1occc1[N+](=O)[O-] + O: nitration of the aromatic ring with nitric acid, -1.203, -1.129
- O=C(F)Cc1ccco1 + C -> CC(=O)F + Cc1ccco1: exchange of groups with methane, -0.031, -0.129
- O=C(F)Cc1ccco1 + C -> CCc1ccco1 + O=CF: exchange of groups with methane, 0.351, 0.266
- O=C(F)Cc1ccco1 + O[N+](=O)[O-] -> O=C(F)Cc1cc([N+](=O)[O-])co1 + O: nitration of the aromatic ring with nitric acid, -1.149, -1.092
- CC(=O)OCN(C)C(=O)CCC(=O)O + C -> CC + CN(COC=O)C(=O)CCC(=O)O: exchange of groups with methane, 0.454, 0.438
- CC(=O)OCN(C)C(=O)CCC(=O)O + O -> CC(=O)O + CN(CO)C(=O)CCC(=O)O: hydrolysis of the C(=O)-O bond, 0.106, 0.068
- CC(=O)OCN(C)C(=O)CCC(=O)O -> CCC(=O)N(C)COC(C)=O + O=C=O: loss of carbon dioxide, -0.239, -0.726
- CC(=O)OCN(C)C(=O)CCC(=O)O + C -> CC(=O)OCN(C)C=O + CCCC(=O)O: exchange of groups with methane, 0.303, 0.181
- FC(Cl)OC(F)(F)F + ClCl -> FC(F)(F)OC(F)(Cl)Cl + Cl: chlorination of a saturated carbon, -0.937, -0.884
- FC(Cl)OC(F)(F)F + O -> OC(F)OC(F)(F)F + Cl: exchange of chlorine for hydroxyl, -0.404, -0.378
- CC(=O)Oc1cnc(C(C)C)nc1 + ClCl -> CC(=O)Oc1cnc(C(C)CCl)nc1 + Cl: chlorination of a saturated carbon, -1.259, -1.223
- CC(=O)Oc1cnc(C(C)C)nc1 + ClCl -> CC(=O)Oc1cnc(C(C)(C)Cl)nc1 + Cl: chlorination of a saturated carbon, -1.307, -1.252
- CC(=O)Oc1cnc(C(C)C)nc1 + C -> CC + CCc1ncc(OC(C)=O)cn1: exchange of groups with methane, 0.182, 0.130
- CC(=O)Oc1cnc(C(C)C)nc1 + O -> CC(=O)O + CC(C)c1ncc(O)cn1: hydrolysis of the C(=O)-O bond, -0.080, -0.135